**Bond lengths and angles of COC(=O)N1CCO[C@@H](S)C1, computed (gas phase, atoms numbered as in the SMILES, hydrogens last)**

bond,length (Å)
C1-O2,1.430
O2-C3,1.347
C3=O4,1.210
C3-N5,1.366
N5-C6,1.455
C6-C7,1.514
C7-O8,1.421
O8-C9,1.408
C9-S10,1.825
C9-C11,1.523
C11-N5,1.452

angle,value (degrees)
C1-O2-C3,113.6
O2-C3-O4,123.7
O2-C3-N5,111.7
O4-C3-N5,124.6
C3-N5-C6,117.6
C3-N5-C11,122.7
C6-N5-C11,113.8
N5-C6-C7,108.9
C6-C7-O8,111.4
C7-O8-C9,112.7
O8-C9-S10,114.0
O8-C9-C11,110.7
S10-C9-C11,111.8
C9-C11-N5,108.9